A distorted molecule, calculated positions (Å), relaxed positions (Å), forces (kcal/mol/Å, ±0.2) and work on the way back, half of force times distance (kcal/mol). Atoms in the order of the SMILES, hydrogens last

# O=[N+]([O-])CSSCc1ccc(F)cc1

atom x y z x0 y0 z0 Fx Fy Fz work
O1 -0.246 -2.183 -2.125 -0.246 -2.183 -2.125 0.4 0.3 -0.2 0.0
N2 0.064 -1.135 -2.675 0.064 -1.135 -2.675 -0.5 -0.8 0.3 0.0
O3 -0.718 -0.321 -3.135 -0.718 -0.321 -3.135 -0.2 0.5 -0.1 0.0
C4 1.519 -0.800 -2.736 1.519 -0.800 -2.736 -0.1 0.0 -0.5 0.0
S5 1.993 0.223 -1.333 1.993 0.223 -1.333 0.5 0.1 0.0 0.0
S6 2.366 -1.114 0.140 2.366 -1.114 0.140 -5.3 3.1 2.3 0.0
C7 0.731 -1.437 0.910 0.731 -1.437 0.910 -32.5 19.4 -17.4 0.0
C8 -0.216 -0.175 1.051 -0.081 -0.205 1.145 274.4 -62.1 190.2 28.4
C9 -1.202 0.052 0.361 -1.202 0.052 0.361 -174.9 27.3 -131.2 0.0
C10 -1.960 1.204 0.554 -1.960 1.204 0.554 -13.6 27.7 9.0 0.0
C11 -1.573 2.086 1.542 -1.573 2.086 1.542 -16.4 -7.3 -19.8 0.0
F12 -2.298 3.198 1.744 -2.298 3.198 1.744 1.2 0.4 1.1 0.0
C13 -0.461 1.866 2.339 -0.461 1.866 2.339 21.0 -10.8 10.4 0.0
C14 0.284 0.714 2.131 0.284 0.714 2.131 -46.5 5.0 -36.9 0.0
H15 2.069 -1.734 -2.741 2.069 -1.734 -2.741 0.1 -0.2 0.1 0.0
H16 1.663 -0.214 -3.639 1.663 -0.214 -3.639 0.0 0.1 0.0 0.0
H17 0.198 -2.152 0.292 0.198 -2.152 0.292 3.6 -5.9 -1.1 0.0
H18 1.010 -1.921 1.848 1.010 -1.921 1.848 -5.5 6.9 2.0 0.0
H19 -1.493 -0.652 -0.408 -1.493 -0.652 -0.408 -3.8 1.2 -2.5 0.0
H20 -2.831 1.415 -0.047 -2.831 1.415 -0.047 0.0 0.9 0.5 0.0
H21 -0.197 2.584 3.101 -0.197 2.584 3.101 -0.6 1.1 0.4 0.0
H22 1.161 0.528 2.737 1.161 0.528 2.737 -1.4 -7.1 -6.4 0.0

Sum of the work: 28.4 kcal/mol. Energy above the relaxed shape: 25.6 kcal/mol